**Electron affinities of radicals, calculated (gas phase, 298.15 K, from a machine-learned potential, ±0.02 eV)**

{"radical": "CSCC(C)[CH]C(N)=O", "anion": "CSCC(C)[CH-]C(N)=O", "electron_affinity_ev": 1.745}
{"radical": "CSCC(C)CC[O]", "anion": "CSCC(C)CC[O-]", "electron_affinity_ev": 2.199}
{"radical": "CSCC(C)CC([NH])=O", "anion": "CSCC(C)CC([NH-])=O", "electron_affinity_ev": 3.085}